Reaction enthalpies from bond strengths, computed (isolated molecules, 298.15 K, bond dissociation enthalpies in kJ/mol, ±2 kJ/mol):

CP(C)Oc1ncno1 + C → CP(C)C + Oc1ncno1
Broken: P-O in CP(C)Oc1ncno1 295, C-H in C 438
Formed: P-C in CP(C)C 311, O-H in Oc1ncno1 375
ΔH = 733 - 686 = 47 kJ/mol

CP(C)c1c[nH]nn1 + ClCl → CP(C)c1nn[nH]c1Cl + Cl
Broken: C-H in CP(C)c1c[nH]nn1 509, Cl-Cl in ClCl 242
Formed: C-Cl in CP(C)c1nn[nH]c1Cl 422, H-Cl in Cl 431
ΔH = 751 - 853 = -102 kJ/mol